## Geometry and vibrations (computed, gas phase, Å, at the energy minimum)

### CS(=O)(=O)/C=N/OC(=O)CN, C4H8N2O4S

19
CS(=O)(=O)/C=N/OC(=O)CN C4H8N2O4S
O 1.81 0.88 -0.56
H -2.41 -0.52 0.13
C 0.51 2.34 -1.99
H 0.52 -1.55 2.64
C 0.76 1.23 -0.99
O -2.28 -1.67 2.84
H -0.03 1.92 -2.84
H -0.16 3.06 -1.53
H 0.69 -2.73 1.31
H 2.21 3.41 -1.67
S -1.55 -2.17 1.72
O -2.04 -3.31 1.00
N 1.71 3.01 -2.45
H 0.07 -3.26 2.90
C 0.12 -2.45 2.18
C -1.47 -0.85 0.55
H 2.34 2.34 -2.87
N -0.33 -0.36 0.28
O -0.46 0.68 -0.65

Vibrational wavenumbers, cm⁻¹: 25, 48, 60, 78, 105, 183, 187, 195, 228, 249, 287, 320, 376, 436, 474, 490, 549, 562, 689, 744, 858, 910, 915, 918, 941, 975, 979, 990, 1125, 1168, 1180, 1193, 1291, 1360, 1386, 1388, 1396, 1452, 1456, 1470, 1658, 1682, 1858, 3064, 3070, 3108, 3152, 3175, 3196, 3516, 3595
Zero-point energy: 3.764 eV
Entropy at 298.15 K (vibrations below 60 cm^-1 counted as 60): 471.6 J/(mol K)
Rotational constants (GHz): 3.098, 0.358, 0.345

### Cc1c(C#CF)cc(C(=O)O)nc1C=O, C10H6FNO3

21
Cc1c(C#CF)cc(C(=O)O)nc1C=O C10H6FNO3
H -0.54 2.75 1.21
O -0.38 -3.51 -1.99
C 0.05 0.79 0.58
O 0.30 -2.00 -3.47
N 0.34 -0.09 -1.66
C -0.03 -1.29 -1.23
H 1.03 2.10 -2.48
C -0.34 -0.50 1.01
C -0.99 -1.01 3.50
H -0.67 -2.54 0.38
C -0.38 -1.54 0.09
H 1.12 2.35 1.58
C -0.06 -2.39 -2.25
C 0.38 0.92 -0.78
F -1.31 -1.27 4.71
C 0.81 2.20 -1.40
H 0.51 -1.05 -3.42
C -0.69 -0.75 2.37
C 0.11 1.94 1.54
H -0.19 1.62 2.53
O 0.92 3.26 -0.83

Vibrational wavenumbers, cm⁻¹: 53, 64, 65, 96, 104, 154, 160, 206, 243, 267, 327, 329, 334, 359, 385, 406, 418, 475, 532, 591, 596, 659, 715, 716, 746, 778, 802, 861, 947, 949, 1016, 1040, 1060, 1145, 1169, 1217, 1258, 1290, 1363, 1386, 1409, 1423, 1458, 1483, 1489, 1491, 1586, 1638, 1766, 1838, 2393, 2970, 3062, 3129, 3158, 3226, 3646
Zero-point energy: 3.871 eV
Entropy at 298.15 K (vibrations below 60 cm^-1 counted as 60): 493.3 J/(mol K)
Rotational constants (GHz): 0.671, 0.429, 0.262

### CCNC(=O)CCl, C4H8ClNO

15
CCNC(=O)CCl C4H8ClNO
C -1.93 1.21 0.86
C 1.15 -1.37 -1.22
H 0.38 1.46 -0.26
O -1.02 -0.93 1.22
C -0.82 0.18 0.74
H 1.97 -2.08 -1.30
C 1.40 -0.42 -0.06
H -2.79 0.84 0.32
H 1.06 -0.82 -2.16
H 2.31 0.15 -0.21
Cl -1.56 2.83 0.22
H -2.18 1.31 1.91
H 0.23 -1.92 -1.05
N 0.31 0.53 0.12
H 1.50 -0.98 0.87

Vibrational wavenumbers, cm⁻¹: 47, 84, 107, 174, 230, 308, 406, 432, 470, 603, 640, 760, 801, 913, 940, 948, 1106, 1137, 1184, 1203, 1284, 1291, 1347, 1398, 1420, 1461, 1488, 1501, 1514, 1578, 1738, 3046, 3071, 3112, 3114, 3127, 3142, 3176, 3642
Zero-point energy: 3.344 eV
Entropy at 298.15 K (vibrations below 60 cm^-1 counted as 60): 379.6 J/(mol K)
Rotational constants (GHz): 4.011, 1.155, 0.968

### CC(C)c1ccc(F)s1, C7H9FS

18
CC(C)c1ccc(F)s1 C7H9FS
C -0.73 0.26 0.80
C -0.01 -1.50 -0.94
H 1.06 -2.61 -2.57
H -0.68 2.33 0.19
H -2.09 1.90 1.17
C 0.12 -0.30 -0.30
C 0.98 -1.73 -1.95
H 0.84 1.22 1.93
H 0.56 -0.46 2.40
H -0.79 -2.20 -0.70
H -1.50 -0.50 0.99
F 2.86 -0.55 -2.86
S 1.47 0.59 -0.93
C 1.83 -0.68 -2.03
C 0.07 0.46 2.08
H -0.58 0.81 2.89
C -1.42 1.55 0.38
H -2.00 1.41 -0.53

Vibrational wavenumbers, cm⁻¹: 31, 104, 164, 230, 242, 267, 303, 372, 400, 449, 528, 543, 595, 629, 721, 741, 799, 869, 896, 934, 972, 1010, 1062, 1140, 1173, 1221, 1240, 1244, 1326, 1340, 1389, 1404, 1424, 1492, 1496, 1508, 1513, 1556, 1620, 3032, 3033, 3037, 3105, 3111, 3121, 3124, 3208, 3244
Zero-point energy: 3.903 eV
Entropy at 298.15 K (vibrations below 60 cm^-1 counted as 60): 393.0 J/(mol K)
Rotational constants (GHz): 3.049, 0.869, 0.790

### COC(=O)[C@@H](O)C(F)(F)F, C4H5F3O3

15
COC(=O)[C@@H](O)C(F)(F)F C4H5F3O3
C -0.08 -2.33 -0.93
O -0.73 1.50 1.71
H -0.44 0.77 2.27
F 0.57 3.14 -0.01
H -0.83 -2.87 -0.36
H -0.14 -2.58 -1.99
H -1.37 1.35 -0.23
F 1.83 1.44 0.43
F 0.84 1.59 -1.48
O -0.12 -1.05 1.38
O -0.32 -0.92 -0.86
H 0.90 -2.56 -0.54
C -0.29 -0.42 0.37
C 0.70 1.83 -0.17
C -0.51 1.09 0.40

Vibrational wavenumbers, cm⁻¹: 33, 80, 105, 147, 192, 223, 246, 326, 360, 372, 427, 489, 535, 567, 656, 716, 799, 889, 945, 1020, 1159, 1180, 1186, 1222, 1231, 1270, 1288, 1349, 1393, 1456, 1487, 1499, 1506, 1798, 3074, 3086, 3162, 3196, 3735
Zero-point energy: 2.753 eV
Entropy at 298.15 K (vibrations below 60 cm^-1 counted as 60): 412.9 J/(mol K)
Rotational constants (GHz): 2.163, 1.013, 0.828

### CS(=O)(=O)/C=N/C(=O)Cc1cccs1, C8H9NO3S2

23
CS(=O)(=O)/C=N/C(=O)Cc1cccs1 C8H9NO3S2
C -0.82 1.36 -1.75
C -2.09 0.06 0.08
H -2.75 1.94 2.78
H -3.05 -0.54 1.97
H 0.86 0.68 1.04
N 1.20 0.20 -0.98
C 0.68 1.42 -1.49
H 1.85 -2.45 -1.26
H -2.08 -0.88 -0.45
C -2.44 1.52 1.83
H 3.41 -1.71 -0.78
H -1.08 2.28 -2.27
C -2.60 0.24 1.39
O 0.61 -2.31 1.26
C 2.57 -2.32 -0.46
H 2.91 -3.28 -0.09
S 1.78 -1.56 0.91
S -1.68 2.51 0.66
O 2.76 -1.25 1.91
C -1.56 1.21 -0.46
H -1.04 0.51 -2.39
O 1.38 2.36 -1.73
C 1.20 -0.00 0.27

Vibrational wavenumbers, cm⁻¹: 23, 26, 39, 70, 90, 114, 134, 190, 201, 271, 283, 307, 319, 361, 439, 453, 501, 524, 548, 580, 614, 669, 705, 717, 754, 790, 826, 853, 869, 896, 919, 926, 964, 976, 979, 1061, 1094, 1113, 1171, 1186, 1243, 1292, 1303, 1325, 1357, 1380, 1396, 1452, 1459, 1467, 1479, 1578, 1701, 1793, 3068, 3070, 3080, 3133, 3175, 3194, 3211, 3230, 3257
Zero-point energy: 4.476 eV
Entropy at 298.15 K (vibrations below 60 cm^-1 counted as 60): 505.0 J/(mol K)
Rotational constants (GHz): 0.838, 0.394, 0.315